## Computed geometry of CC(=O)N[C@H](O)CC(=O)Cc1ccco1, C10H13NO4 (gas phase, Å, at the energy minimum)

Rotational constants (GHz): 1.227, 0.289, 0.268

28
CC(=O)N[C@H](O)CC(=O)Cc1ccco1 C10H13NO4
H 0.6025 -2.3152 1.4673
C -2.6516 0.1192 -0.6327
C -1.6708 -0.9883 -0.6493
H 1.5006 0.1545 1.3125
O -0.6309 -0.0382 1.2929
H -3.0468 3.2078 -1.2579
O -2.2072 1.3272 -1.0737
O 1.5036 -1.0122 -1.4314
H -5.2865 2.0267 -0.2356
C 0.4451 -1.9760 0.4446
C -3.2420 2.1995 -0.9449
H 2.5283 -2.1606 -0.0756
C 1.7443 -1.4021 -0.0996
H 4.5160 1.2327 1.8776
C -0.6355 -0.9123 0.4532
C -4.3314 1.5765 -0.4373
O 3.9999 -0.0212 -0.5749
H 4.0650 2.3323 0.5785
C 3.3181 0.3573 0.3694
H 0.1630 -2.8202 -0.1809
C 3.7018 1.5361 1.2215
C -3.9443 0.2124 -0.2328
H -4.5449 -0.5883 0.1610
H 2.3512 -0.6808 -1.7554
H -1.1178 -1.0199 -1.5918
H 2.8761 1.8956 1.8308
H -2.1886 -1.9453 -0.5586
N 2.1830 -0.2973 0.7229